Geometry, computed (isolated molecules, Å, at the energy minimum):

31
C11H19N
H -0.6870 -3.2892 -0.8401
H 2.1742 1.9103 -0.8135
C 0.6742 -0.1210 -1.4215
H 1.9289 2.3499 1.6185
H -1.2570 -1.0245 -1.5903
H -0.0195 -1.7909 -2.5479
H 1.8580 3.8505 0.6989
C -1.7475 -1.3367 1.0754
C 0.4513 0.7788 -0.1845
C -1.0413 1.0036 0.1100
C -0.2207 -1.3600 -1.5656
H -2.4064 -1.5547 0.2299
H 0.4959 0.5054 -2.3018
H 0.3819 3.1448 1.3419
C -1.6206 0.1768 1.2583
H 0.3799 -1.5402 1.3929
C 1.3443 2.9095 0.8877
H 0.6379 2.6921 -1.1412
H -1.6306 0.8560 -0.7990
C -0.0529 -2.4580 -0.5228
H 0.9106 0.2918 0.6781
C 1.1845 2.1066 -0.3954
H 0.9739 -2.8292 -0.5502
N 3.1885 -0.8724 -1.4935
H -1.0098 0.3628 2.1475
H -2.2667 -1.7152 1.9574
H -0.4888 -3.0398 1.4713
C -0.4257 -2.1016 0.9183
H -2.6141 0.5709 1.4855
H -1.1790 2.0533 0.3750
C 2.0835 -0.5297 -1.4793

Structure: CC[C@H]1CCCCCC[C@@H]1C#N